Computed conformers (isolated molecules, atoms numbered as in the SMILES, hydrogens last, ±0.004 eV):

**CC(=O)N[C@@H](Br)CO**

conformer,shape,relative energy (eV)
1,C1-C2-N4-C5 -172°; C2-N4-C5-Br6 81°; N4-C5-C7-O8 -54°; C5-C7-O8-H16 -67°,0.000
2,C1-C2-N4-C5 14°; C2-N4-C5-Br6 75°; N4-C5-C7-O8 -54°; C5-C7-O8-H16 -67°,0.083
3,C1-C2-N4-C5 17°; C2-N4-C5-Br6 81°; N4-C5-C7-O8 66°; C5-C7-O8-H16 -59°,0.155
4,C1-C2-N4-C5 -176°; C2-N4-C5-Br6 89°; N4-C5-C7-O8 60°; C5-C7-O8-H16 166°,0.185
5,C1-C2-N4-C5 -174°; C2-N4-C5-Br6 176°; N4-C5-C7-O8 87°; C5-C7-O8-H16 -50°; hydrogen bond O8-H···O3 1.82 Å,0.191

16
CC(=O)N[C@@H](Br)CO conformer 1, 0.000 eV
C 1.9436 -1.3244 1.2701
C 1.1068 -0.0821 1.1242
O 1.2628 0.9211 1.7860
N 0.1150 -0.1702 0.1717
C -0.6365 0.9558 -0.2022
Br 0.3502 2.0857 -1.5354
C -1.9404 0.5500 -0.8548
O -1.7217 -0.3331 -1.9345
H 2.5198 -1.4903 0.3601
H 2.6209 -1.1949 2.1064
H 1.3135 -2.1969 1.4355
H 0.1071 -0.9470 -0.4695
H -0.7578 1.6223 0.6437
H -2.4908 1.4396 -1.1605
H -2.5293 -0.0015 -0.1225
H -1.2633 0.1659 -2.6182

16
CC(=O)N[C@@H](Br)CO conformer 2, 0.083 eV
C -0.1434 1.2481 -1.9966
C -0.7873 1.4399 -0.6504
O -1.4738 2.3972 -0.3708
N -0.5852 0.4368 0.2809
C 0.3597 -0.5895 0.1910
Br 2.2419 0.0550 0.5851
C 0.0733 -1.6856 1.1992
O -0.0393 -1.1699 2.5045
H -0.4141 2.0905 -2.6224
H -0.4880 0.3252 -2.4624
H 0.9406 1.1956 -1.8978
H -0.9144 0.6538 1.2115
H 0.4570 -0.9747 -0.8170
H -0.8965 -2.1192 0.9564
H 0.8399 -2.4571 1.1258
H 0.8297 -0.8462 2.7629

16
CC(=O)N[C@@H](Br)CO conformer 3, 0.155 eV
C 0.4037 -0.7657 2.0775
C 1.3358 -0.1992 1.0428
O 2.5342 -0.1223 1.1950
N 0.7652 0.2240 -0.1497
C -0.6076 0.4835 -0.3501
Br -1.1509 2.2786 0.3223
C -0.9620 0.4294 -1.8236
O -0.8049 -0.8806 -2.3194
H -0.2909 0.0013 2.4203
H 1.0027 -1.1124 2.9116
H -0.1751 -1.5947 1.6723
H 1.4117 0.7616 -0.7108
H -1.2163 -0.2086 0.2185
H -2.0052 0.6981 -1.9588
H -0.3478 1.1534 -2.3687
H 0.1075 -1.1465 -2.1791

16
CC(=O)N[C@@H](Br)CO conformer 4, 0.185 eV
C -0.7825 -0.9123 -2.4164
C -0.6303 0.1961 -1.4090
O -0.8225 1.3629 -1.6767
N -0.2604 -0.2069 -0.1488
C -0.1591 0.7074 0.9155
Br -1.8812 0.9096 1.8886
C 0.8582 0.2791 1.9484
O 2.1100 0.1967 1.2904
H -0.3354 -1.8477 -2.0876
H -1.8448 -1.0702 -2.5953
H -0.3265 -0.5969 -3.3500
H -0.1907 -1.1887 0.0515
H 0.0357 1.6945 0.5133
H 0.5632 -0.6874 2.3691
H 0.8677 1.0148 2.7521
H 2.7987 0.1491 1.9549

**CO/C(CC(C)(C)C)=N\CCC#N**

conformer,shape,relative energy (eV)
1,C1-O2-C3-C4 36°; O2-C3-C4-C5 84°; C3-C4-C5-C6 -64°; C3-N9-C10-C11 99°; N9-C10-C11-C12 -62°,0.000
2,C1-O2-C3-C4 18°; O2-C3-C4-C5 94°; C3-C4-C5-C6 -59°; C3-N9-C10-C11 179°; N9-C10-C11-C12 -179°,0.043
3,C1-O2-C3-C4 -3°; O2-C3-C4-C5 179°; C3-C4-C5-C6 -180°; C3-N9-C10-C11 -173°; N9-C10-C11-C12 62°,0.048
4,C1-O2-C3-C4 -8°; O2-C3-C4-C5 -180°; C3-C4-C5-C6 -61°; C3-N9-C10-C11 83°; N9-C10-C11-C12 177°,0.075

**CC(=O)CCC(=O)Cl**

conformer,shape,relative energy (eV)
1,C1-C2-C4-C5 -163°; C2-C4-C5-C6 68°; C4-C5-C6-O7 5°,0.000
2,C1-C2-C4-C5 180°; C2-C4-C5-C6 -180°; C4-C5-C6-O7 0°,0.035
3,C1-C2-C4-C5 -175°; C2-C4-C5-C6 -177°; C4-C5-C6-O7 3°,0.036
4,C1-C2-C4-C5 179°; C2-C4-C5-C6 56°; C4-C5-C6-O7 -143°,0.061

15
CC(=O)CCC(=O)Cl conformer 1, 0.000 eV
C 0.8109 1.8026 -1.2259
C 0.6584 0.3847 -0.7536
O 1.5865 -0.3911 -0.7125
C -0.7359 -0.0390 -0.3302
C -0.7157 -1.3131 0.4886
C -0.0783 -1.0805 1.8287
O 0.2856 -0.0438 2.2735
Cl 0.0701 -2.5810 2.7779
H 0.0276 2.0570 -1.9396
H 0.6986 2.4679 -0.3686
H 1.7902 1.9453 -1.6710
H -1.2084 0.7767 0.2172
H -1.3210 -0.1879 -1.2413
H -1.7187 -1.7009 0.6689
H -0.1499 -2.0967 -0.0121

15
CC(=O)CCC(=O)Cl conformer 2, 0.035 eV
C 1.2758 1.5393 1.5324
C 0.8072 1.0042 0.2058
O 1.1563 1.4912 -0.8468
C -0.1300 -0.1831 0.2566
C -0.5455 -0.6410 -1.1265
C -1.4826 -1.8099 -1.0688
O -1.8862 -2.3629 -0.1014
Cl -1.9848 -2.3492 -2.6956
H 0.4193 1.8323 2.1398
H 1.9289 2.3916 1.3774
H 1.8062 0.7602 2.0803
H -1.0022 0.0873 0.8556
H 0.3582 -0.9905 0.8063
H -1.0351 0.1578 -1.6834
H 0.3145 -0.9272 -1.7317

15
CC(=O)CCC(=O)Cl conformer 3, 0.036 eV
C -0.2079 2.1866 -1.2310
C -0.5070 0.7386 -0.9484
O -1.2516 0.0857 -1.6455
C 0.1820 0.1365 0.2571
C -0.0783 -1.3507 0.3798
C 0.5416 -1.9261 1.6177
O 1.1350 -1.3448 2.4633
Cl 0.2954 -3.6910 1.7348
H -0.2922 2.7827 -0.3230
H 0.8211 2.2770 -1.5815
H -0.8825 2.5616 -1.9935
H 1.2517 0.3465 0.1957
H -0.1653 0.6658 1.1471
H -1.1465 -1.5672 0.4069
H 0.3044 -1.9012 -0.4794

15
CC(=O)CCC(=O)Cl conformer 4, 0.061 eV
C 1.1700 1.9445 -0.5097
C 0.1824 0.8111 -0.5293
O -0.4129 0.4847 -1.5318
C -0.0379 0.0740 0.7746
C -1.0725 -1.0282 0.6429
C -0.7938 -2.0607 -0.4172
O -1.5842 -2.5963 -1.1108
Cl 0.9375 -2.5630 -0.4776
H 0.8803 2.6813 0.2397
H 1.2172 2.4093 -1.4888
H 2.1547 1.5686 -0.2305
H -0.3628 0.7932 1.5296
H 0.9207 -0.3179 1.1166
H -1.1442 -1.5775 1.5836
H -2.0544 -0.6230 0.4085